## Conformers, calculated (gas phase, atoms numbered as in the SMILES, hydrogens last, from a machine-learned potential, ±0.004 eV)

### COC(=O)c1ccc2cccc(C(=O)O)c2c1C

conformer	shape	energy above the lowest (eV)
1	C1-O2-C3-O4 1°; O2-C3-C5-C6 22°; C11-C12-C13-O14 123°; C12-C13-O15-H27 174°	0.000
2	C1-O2-C3-O4 1°; O2-C3-C5-C6 24°; C11-C12-C13-O14 -52°; C12-C13-O15-H27 -177°	0.008
3	C1-O2-C3-O4 -2°; O2-C3-C5-C6 144°; C11-C12-C13-O14 -125°; C12-C13-O15-H27 -174°	0.017
4	C1-O2-C3-O4 -2°; O2-C3-C5-C6 147°; C11-C12-C13-O14 51°; C12-C13-O15-H27 177°	0.038

### COC(=O)c1ccc2ccncc2c1

conformer	shape	energy above the lowest (eV)
1	C1-O2-C3-O4 0°; O2-C3-C5-C6 -180°	0.000
2	C1-O2-C3-O4 0°; O2-C3-C5-C6 0°	0.010

### COC(=O)c1ccc2cn[nH]c2c1

conformer	shape	energy above the lowest (eV)
1	C1-O2-C3-O4 0°; O2-C3-C5-C6 0°	0.000
2	C1-O2-C3-O4 0°; O2-C3-C5-C6 -180°	0.004

### COC(=O)c1ccc2nc(F)cnc2c1OCn1ncnn1

conformer	shape	energy above the lowest (eV)
1	C1-O2-C3-O4 -2°; O2-C3-C5-C6 147°; C14-C15-O16-C17 -66°; C15-O16-C17-N18 -74°; O16-C17-N18-N19 80°	0.000
2	C1-O2-C3-O4 1°; O2-C3-C5-C6 29°; C14-C15-O16-C17 96°; C15-O16-C17-N18 -72°; O16-C17-N18-N19 89°	0.039
3	C1-O2-C3-O4 3°; O2-C3-C5-C6 -150°; C14-C15-O16-C17 66°; C15-O16-C17-N18 76°; O16-C17-N18-N19 92°	0.040
4	C1-O2-C3-O4 1°; O2-C3-C5-C6 30°; C14-C15-O16-C17 69°; C15-O16-C17-N18 81°; O16-C17-N18-N19 91°	0.070
5	C1-O2-C3-O4 2°; O2-C3-C5-C6 -42°; C14-C15-O16-C17 67°; C15-O16-C17-N18 56°; O16-C17-N18-N19 71°	0.116

### COC(=O)c1ccc2ncc3nccnc3c2c1/C=N/O

conformer	shape	energy above the lowest (eV)
1	C1-O2-C3-O4 -6°; O2-C3-C5-C6 134°; C17-C18-C19-N20 119°; C19-N20-O21-H31 177°	0.000
2	C1-O2-C3-O4 -1°; O2-C3-C5-C6 38°; C17-C18-C19-N20 -111°; C19-N20-O21-H31 -180°	0.021

### COC(=O)c1ccc2ncc3nccnc3c2c1/C=N\O

conformer	shape	energy above the lowest (eV)
1	C1-O2-C3-O4 -6°; O2-C3-C5-C6 141°; C17-C18-C19-N20 116°; C19-N20-O21-H31 -178°	0.000
2	C1-O2-C3-O4 0°; O2-C3-C5-C6 -30°; C17-C18-C19-N20 100°; C19-N20-O21-H31 -179°	0.003
3	C1-O2-C3-O4 1°; O2-C3-C5-C6 -36°; C17-C18-C19-N20 110°; C19-N20-O21-H31 -179°	0.004